Calculated conformers of C=CC[C@@H]1C[C@@H]2O[C@@H](C(F)(F)F)[C@@H](NC)C[C@@H]2[C@H]1Cl (isolated molecules, atoms numbered as in the SMILES, hydrogens last, machine-learned potential, ±0.004 eV)

conformer: shape, energy above the lowest (eV)
1: C1-C2-C3-C4 117°; C2-C3-C4-C5 -66°; O7-C8-C9-F10 -64°; C8-C13-N14-C15 -177°, 0.000
2: C1-C2-C3-C4 107°; C2-C3-C4-C5 58°; O7-C8-C9-F10 -63°; C8-C13-N14-C15 -176°, 0.010
3: C1-C2-C3-C4 -117°; C2-C3-C4-C5 -64°; O7-C8-C9-F10 -37°; C8-C13-N14-C15 -74°; C5 on C6 equatorial; C9 on C8 axial; N14 on C13 equatorial; C18 on C17 axial, 0.017
4: C1-C2-C3-C4 116°; C2-C3-C4-C5 -65°; O7-C8-C9-F10 -162°; C8-C13-N14-C15 -164°; C5 on C6 equatorial; C9 on C8 axial; N14 on C13 equatorial; C18 on C17 axial, 0.019
5: C1-C2-C3-C4 -7°; C2-C3-C4-C5 -71°; O7-C8-C9-F10 177°; C8-C13-N14-C15 -176°, 0.038